# Bond strengths, computed (gas phase, 298.15 K, machine-learned potential, ±0.5 kcal/mol)

## CCc1csc(C(C)(C)C)n1

bond: radicals formed | bond dissociation enthalpy (kcal/mol)
C-C: [CH3] (methyl radical) + [CH2]c1csc(C(C)(C)C)n1 | 78.5
C-C: [CH2]C (ethyl radical) + CC(C)(C)c1n[c]cs1 | 105.6
C-C: CCc1cs[c]n1 + C[C](C)C (tert-butyl radical) | 101.4
C-C: CCc1csc([C](C)C)n1 + [CH3] (methyl radical) | 73.6
C-H: [CH2]Cc1csc(C(C)(C)C)n1 + [H] (hydrogen atom) | 102.0
C-H: C[CH]c1csc(C(C)(C)C)n1 + [H] (hydrogen atom) | 87.9
C-H: CCc1[c]sc(C(C)(C)C)n1 + [H] (hydrogen atom) | 118.3
C-H: [CH2]C(C)(C)c1nc(CC)cs1 + [H] (hydrogen atom) | 102.4

## N#Cc1c[nH]c2cc(O)ccc12

C-C: [C]#N + Oc1ccc2[c]c[nH]c2c1 | 143.2
C-O: N#Cc1c[nH]c2c[c]ccc12 + [OH] (hydroxyl radical) | 111.4
C-H: N#Cc1[c][nH]c2cc(O)ccc12 + [H] (hydrogen atom) | 120.8
N-H: N#CC1=C[N]c2cc(O)ccc21 + [H] (hydrogen atom) | 90.5
C-H: N#Cc1c[nH]c2[c]c(O)ccc12 + [H] (hydrogen atom) | 115.3
O-H: N#Cc1c[nH]c2cc([O])ccc12 + [H] (hydrogen atom) | 85.1
C-H: N#Cc1c[nH]c2cc(O)[c]cc12 + [H] (hydrogen atom) | 113.8
C-H: N#Cc1c[nH]c2cc(O)c[c]c12 + [H] (hydrogen atom) | 114.5

## C=CC1CCC=C1Cl

C-C: [CH]=C (vinyl radical) + ClC1=CCC[CH]1 | 86.0
C-Cl: C=CC1[C]=CCC1 + [Cl] (chlorine atom) | 99.7
C-H: [CH]=CC1CCC=C1Cl + [H] (hydrogen atom) | 111.4
C-H: C=[C]C1CCC=C1Cl + [H] (hydrogen atom) | 108.4
C-H: C=C[C]1CCC=C1Cl + [H] (hydrogen atom) | 73.7
C-H: C=CC1[CH]CC=C1Cl + [H] (hydrogen atom) | 97.5
C-H: C=CC1C[CH]C=C1Cl + [H] (hydrogen atom) | 84.3
C-H: C=CC1CC[C]=C1Cl + [H] (hydrogen atom) | 115.5